Tautomeric equilibria, computed (isolated molecules, 298.15 K, ±0.014 eV):

tautomer A: tautomer B; ΔH (A to B) (eV); ΔG (A to B) (eV)
O=C1C=CC=CC1: Oc1ccccc1; -0.785; -0.748